Conformers, calculated (isolated molecules, atoms numbered as in the SMILES, hydrogens last, from a machine-learned potential, ±0.004 eV):

CC(C)C/N=C\CC(=O)O

conformer: shape | ΔE (eV)
1: C1-C2-C4-N5 175°; C2-C4-N5-C6 -178°; N5-C6-C7-C8 -179°; C6-C7-C8-O9 -4°; C7-C8-O10-H23 179° | 0.000
2: C1-C2-C4-N5 171°; C2-C4-N5-C6 117°; N5-C6-C7-C8 -179°; C6-C7-C8-O9 2°; C7-C8-O10-H23 -180° | 0.004
3: C1-C2-C4-N5 59°; C2-C4-N5-C6 101°; N5-C6-C7-C8 -174°; C6-C7-C8-O9 -8°; C7-C8-O10-H23 179° | 0.028
4: C1-C2-C4-N5 66°; C2-C4-N5-C6 -110°; N5-C6-C7-C8 145°; C6-C7-C8-O9 3°; C7-C8-O10-H23 180° | 0.049

O=[N+]([O-])CCCN[C@@H](F)c1ocnc1CSc1ncon1

1: O1-N2-C4-C5 45°; N2-C4-C5-C6 76°; C4-C5-C6-N7 -59°; C5-C6-N7-C8 167°; C6-N7-C8-F9 64°; hydrogen bond N7-H···N18 2.09 Å | 0.000
2: O1-N2-C4-C5 -69°; N2-C4-C5-C6 172°; C4-C5-C6-N7 -68°; C5-C6-N7-C8 161°; C6-N7-C8-F9 66° | 0.099
3: O1-N2-C4-C5 6°; N2-C4-C5-C6 69°; C4-C5-C6-N7 56°; C5-C6-N7-C8 -147°; C6-N7-C8-F9 -63° | 0.150
4: O1-N2-C4-C5 83°; N2-C4-C5-C6 71°; C4-C5-C6-N7 -170°; C5-C6-N7-C8 63°; C6-N7-C8-F9 -74° | 0.161
5: O1-N2-C4-C5 123°; N2-C4-C5-C6 -62°; C4-C5-C6-N7 178°; C5-C6-N7-C8 77°; C6-N7-C8-F9 62° | 0.246